Bonds broken and formed, computed (gas phase, 298.15 K, bond dissociation enthalpies in kJ/mol, ±1.8 kJ/mol):

NN=CC(N)=O + hydrogen fluoride, F -> NN=CF + formamide, NC=O; broken C-C in NN=CC(N)=O 388.0, F-H in hydrogen fluoride, F 570.3; formed C-F in NN=CF 504.2, C-H in formamide, NC=O 392.6; ΔH 958.3 - 896.8 = 61.5 kJ/mol